Vibrations, calculated (isolated molecules, harmonic):

**COCOC(=O)[C@H](O)C(N)=O, C5H9NO5**

Harmonic vibrations (cm^-1): 36, 52, 78, 92, 140, 172, 201, 252, 304, 330, 336, 378, 444, 469, 524, 549, 597, 622, 688, 707, 791, 926, 937, 961, 974, 1100, 1130, 1146, 1195, 1210, 1226, 1255, 1304, 1316, 1343, 1384, 1432, 1453, 1483, 1504, 1517, 1528, 1599, 1774, 1789, 3022, 3064, 3089, 3111, 3164, 3168, 3603, 3706, 3746
Zero-point energy: 412.3 kJ/mol
Entropy at 298.15 K (vibrations below 60 cm^-1 counted as 60): 449.1 J/(mol K)
Rotational constants (GHz): 1.719, 0.802, 0.619

**CC(=O)Nc1ccc2cc3ccccc3cc2c1, C16H13NO**

Harmonic vibrations (cm^-1): 34, 42, 51, 95, 104, 120, 202, 221, 252, 281, 338, 344, 400, 416, 432, 471, 478, 511, 520, 537, 574, 604, 625, 639, 653, 675, 748, 750, 771, 776, 804, 806, 849, 865, 883, 899, 923, 924, 966, 966, 975, 982, 992, 1024, 1026, 1057, 1136, 1147, 1177, 1184, 1196, 1220, 1271, 1286, 1290, 1292, 1330, 1371, 1390, 1405, 1435, 1454, 1464, 1479, 1497, 1500, 1515, 1564, 1590, 1608, 1631, 1675, 1682, 1762, 3053, 3127, 3162, 3163, 3168, 3169, 3174, 3177, 3188, 3194, 3206, 3244, 3641
Zero-point energy: 650.9 kJ/mol
Entropy at 298.15 K (vibrations below 60 cm^-1 counted as 60): 505.2 J/(mol K)
Rotational constants (GHz): 1.284, 0.196, 0.170